## Bond dissociation enthalpy by substituent, computed (gas phase, 298.15 K, from a machine-learned potential, ±2 kJ/mol)

substituent: molecule | product | bond dissociation enthalpy (kJ/mol)
- ethyl: C=CCC(=O)N(C)CCC | [CH2]C=C + CCCN(C)[C]=O | 292.5
- hydroxy: C=CCC(=O)N(C)CO | [CH2]C=C + CN([C]=O)CO | 300.3
- tert-butyl: C=CCC(=O)N(C)CC(C)(C)C | [CH2]C=C + CN([C]=O)CC(C)(C)C | 294.1
- methylsulfinyl: C=CCC(=O)N(C)CS(C)=O | [CH2]C=C + CN([C]=O)CS(C)=O | 301.5
- cyano: C=CCC(=O)N(C)CC#N | [CH2]C=C + CN([C]=O)CC#N | 300.8

- formyl: N#CC(O)(CF)CC=O | N#C[C](O)CF + [CH2]C=O | 302.7
- 4-(trifluoromethyl)phenyl: N#CC(O)(CF)Cc1ccc(C(F)(F)F)cc1 | N#C[C](O)CF + [CH2]c1ccc(C(F)(F)F)cc1 | 281.2
- cyano: N#CCC(O)(C#N)CF | [CH2]C#N + N#C[C](O)CF | 288.8
- H: CC(O)(C#N)CF | [CH3] + N#C[C](O)CF | 337.0
- bromo: N#CC(O)(CF)CBr | N#C[C](O)CF + [CH2]Br | 321.6

- isopropyl: COC(=O)CNC(=O)OCC(C)C | COC(=O)C[N]C(=O)OCC(C)C + [H] | 457.8
- methoxy: COCOC(=O)NCC(=O)OC | COCOC(=O)[N]CC(=O)OC + [H] | 459.0
- ethynyl: C#CCOC(=O)NCC(=O)OC | C#CCOC(=O)[N]CC(=O)OC + [H] | 458.7
- tert-butyl: COC(=O)CNC(=O)OCC(C)(C)C | COC(=O)C[N]C(=O)OCC(C)(C)C + [H] | 457.1
- vinyl: C=CCOC(=O)NCC(=O)OC | C=CCOC(=O)[N]CC(=O)OC + [H] | 458.0